Bond dissociation enthalpy by substituent, calculated (isolated molecules, 298.15 K, ±2 kJ/mol)

substituent	molecule	product	bond dissociation enthalpy (kJ/mol)
carbamoyl	NC(=O)c1ccc(C(F)(F)F)cc1	NC(=O)c1[c]cc(C(F)(F)F)cc1 + [H]	466.2
tert-butyl	CC(C)(C)c1ccc(C(F)(F)F)cc1	CC(C)(C)c1[c]cc(C(F)(F)F)cc1 + [H]	468.2
vinyl	C=Cc1ccc(C(F)(F)F)cc1	C=Cc1[c]cc(C(F)(F)F)cc1 + [H]	471.4
hydroxymethyl	OCc1ccc(C(F)(F)F)cc1	OCc1[c]cc(C(F)(F)F)cc1 + [H]	472.0
aminomethyl	NCc1ccc(C(F)(F)F)cc1	NCc1[c]cc(C(F)(F)F)cc1 + [H]	473.2
benzyl	FC(F)(F)c1ccc(Cc2ccccc2)cc1	FC(F)(F)c1c[c]c(Cc2ccccc2)cc1 + [H]	473.3
methyl	Cc1ccc(C(F)(F)F)cc1	Cc1[c]cc(C(F)(F)F)cc1 + [H]	473.4
phenyl	FC(F)(F)c1ccc(-c2ccccc2)cc1 ((4-(trifluoromethyl)phenyl)benzene)	FC(F)(F)c1c[c]c(-c2ccccc2)cc1 + [H]	473.4
fluoromethyl	FCc1ccc(C(F)(F)F)cc1	FCc1[c]cc(C(F)(F)F)cc1 + [H]	473.6
chloromethyl	FC(F)(F)c1ccc(CCl)cc1	FC(F)(F)c1c[c]c(CCl)cc1 + [H]	476.0
hydroxy	Oc1ccc(C(F)(F)F)cc1	Oc1[c]cc(C(F)(F)F)cc1 + [H]	476.6
formyl	O=Cc1ccc(C(F)(F)F)cc1	O=Cc1[c]cc(C(F)(F)F)cc1 + [H]	476.9
methoxycarbonyl	COC(=O)c1ccc(C(F)(F)F)cc1	COC(=O)c1[c]cc(C(F)(F)F)cc1 + [H]	478.3
2-furyl	FC(F)(F)c1ccc(-c2ccco2)cc1 (2-(4-(trifluoromethyl)phenyl)furan)	FC(F)(F)c1c[c]c(-c2ccco2)cc1 + [H]	478.8
ethynyl	C#Cc1ccc(C(F)(F)F)cc1 ((4-(trifluoromethyl)phenyl)acetylene)	C#Cc1[c]cc(C(F)(F)F)cc1 + [H]	479.5
bromo	FC(F)(F)c1ccc(Br)cc1	FC(F)(F)c1c[c]c(Br)cc1 + [H]	479.8
trifluoromethyl	FC(F)(F)c1ccc(C(F)(F)F)cc1	FC(F)(F)c1[c]cc(C(F)(F)F)cc1 + [H]	480.5
methylsulfonyl	CS(=O)(=O)c1ccc(C(F)(F)F)cc1	CS(=O)(=O)c1[c]cc(C(F)(F)F)cc1 + [H]	481.2
chloro	FC(F)(F)c1ccc(Cl)cc1	FC(F)(F)c1c[c]c(Cl)cc1 + [H]	481.6
carboxy	O=C(O)c1ccc(C(F)(F)F)cc1	O=C(O)c1[c]cc(C(F)(F)F)cc1 + [H]	483.6

substituent	molecule	product	bond dissociation enthalpy (kJ/mol)
4-cyanophenyl	N#Cc1ccc(CC(C=O)C(=O)O)cc1	[CH2]c1ccc(C#N)cc1 + O=C[CH]C(=O)O	283.0
propynyl	CC#CCC(C=O)C(=O)O	[CH2]C#CC + O=C[CH]C(=O)O	285.2
4-fluorophenyl	O=CC(Cc1ccc(F)cc1)C(=O)O	O=C[CH]C(=O)O + [CH2]c1ccc(F)cc1	286.5
dihydroxyboryl	O=CC(CB(O)O)C(=O)O	O=C[CH]C(=O)O + [CH2]B(O)O	324.2
isopropyl	CC(C)CC(C=O)C(=O)O	[CH2]C(C)C + O=C[CH]C(=O)O	335.0
chloromethyl	O=CC(CCCl)C(=O)O	O=C[CH]C(=O)O + [CH2]CCl	337.4
H	CC(C=O)C(=O)O	[CH3] + O=C[CH]C(=O)O	338.0
propargyl	C#CCCC(C=O)C(=O)O	C#CC[CH2] + O=C[CH]C(=O)O	341.4

substituent	molecule	product	bond dissociation enthalpy (kJ/mol)
carbamoyl	NC(=O)c1ccc2nc(S)[nH]c2c1	NC(=O)c1[c]cc2nc(S)[nH]c2c1 + [H]	464.8
dimethylamino	CN(C)c1ccc2nc(S)[nH]c2c1	CN(C)c1[c]cc2nc(S)[nH]c2c1 + [H]	465.6
tert-butyl	CC(C)(C)c1ccc2nc(S)[nH]c2c1	CC(C)(C)c1[c]cc2nc(S)[nH]c2c1 + [H]	467.3
cyclopropyl	Sc1nc2ccc(C3CC3)cc2[nH]1	Sc1nc2c[c]c(C3CC3)cc2[nH]1 + [H]	470.4
phenyl	Sc1nc2ccc(-c3ccccc3)cc2[nH]1	Sc1nc2c[c]c(-c3ccccc3)cc2[nH]1 + [H]	472.5
benzyl	Sc1nc2ccc(Cc3ccccc3)cc2[nH]1	Sc1nc2c[c]c(Cc3ccccc3)cc2[nH]1 + [H]	473.0
methoxy	COc1ccc2nc(S)[nH]c2c1	COc1[c]cc2nc(S)[nH]c2c1 + [H]	473.0
H	Sc1nc2ccccc2[nH]1	Sc1nc2c[c]ccc2[nH]1 + [H]	473.2
mercapto	Sc1ccc2nc(S)[nH]c2c1	Sc1[c]cc2nc(S)[nH]c2c1 + [H]	473.8
acetamido	CC(=O)Nc1ccc2nc(S)[nH]c2c1	CC(=O)Nc1[c]cc2nc(S)[nH]c2c1 + [H]	474.1
amino	Nc1ccc2nc(S)[nH]c2c1	Nc1[c]cc2nc(S)[nH]c2c1 + [H]	475.2
hydroxy	Oc1ccc2nc(S)[nH]c2c1	Oc1[c]cc2nc(S)[nH]c2c1 + [H]	475.4
carboxy	O=C(O)c1ccc2nc(S)[nH]c2c1	O=C(O)c1[c]cc2nc(S)[nH]c2c1 + [H]	477.8
ethynyl	C#Cc1ccc2nc(S)[nH]c2c1	C#Cc1[c]cc2nc(S)[nH]c2c1 + [H]	478.4
bromo	Sc1nc2ccc(Br)cc2[nH]1	Sc1nc2c[c]c(Br)cc2[nH]1 + [H]	478.4
trifluoromethyl	FC(F)(F)c1ccc2nc(S)[nH]c2c1	FC(F)(F)c1[c]cc2nc(S)[nH]c2c1 + [H]	478.6
methylsulfonyl	CS(=O)(=O)c1ccc2nc(S)[nH]c2c1	CS(=O)(=O)c1[c]cc2nc(S)[nH]c2c1 + [H]	479.6
chloro	Sc1nc2ccc(Cl)cc2[nH]1	Sc1nc2c[c]c(Cl)cc2[nH]1 + [H]	480.3
fluoro	Fc1ccc2nc(S)[nH]c2c1	Fc1[c]cc2nc(S)[nH]c2c1 + [H]	483.4
nitro	O=[N+]([O-])c1ccc2nc(S)[nH]c2c1	O=[N+]([O-])c1[c]cc2nc(S)[nH]c2c1 + [H]	484.3